Geometry of CC(=O)N[C@H]1CCCOC[C@@H]1O, C8H15NO3 (computed, gas phase, Å, at the energy minimum):

27
CC(=O)N[C@H]1CCCOC[C@@H]1O
C -1.9367 -2.9126 -1.9309
C -1.3781 -2.1842 -0.7372
O -1.5985 -2.5684 0.4064
N -0.6352 -1.0875 -0.9996
C 0.0665 -0.3125 0.0230
C 1.2587 0.3626 -0.6534
C 2.2314 1.0032 0.3336
C 1.8492 2.4316 0.7104
O 0.4561 2.6419 0.8109
C -0.2200 1.6861 1.6042
C -0.8978 0.6352 0.7388
O -1.7744 -0.0631 1.5972
H -1.6814 -3.9652 -1.8407
H -1.5689 -2.5281 -2.8792
H -3.0213 -2.8306 -1.9071
H -0.5157 -0.8137 -1.9586
H 0.4371 -1.0278 0.7633
H 1.7795 -0.4110 -1.2204
H 0.9034 1.1102 -1.3684
H 2.3014 0.3747 1.2231
H 3.2330 1.0328 -0.0973
H 2.1805 3.1204 -0.0657
H 2.3437 2.7135 1.6463
H -1.0031 2.2023 2.1573
H 0.4470 1.2172 2.3333
H -1.4640 1.1718 -0.0339
H -1.7924 -0.9991 1.3446

Rotational constants (GHz): 1.863, 0.559, 0.473